Conformers, calculated (gas phase, atoms numbered as in the SMILES, hydrogens last, from a machine-learned potential, ±0.1 kcal/mol):

**C[C@H](CC(F)F)C(=O)c1cccc(C(=O)Oc2cccnc2)n1**

conformer,shape,ΔE (kcal/mol)
1,C1-C2-C3-C4 176°; C2-C3-C4-F5 -58°; C1-C2-C7-O8 103°; C2-C7-C9-C10 175°; C12-C13-C14-O15 -2°,0.00
2,C1-C2-C3-C4 161°; C2-C3-C4-F5 52°; C1-C2-C7-O8 83°; C2-C7-C9-C10 -175°; C12-C13-C14-O15 0°,0.92
3,C1-C2-C3-C4 65°; C2-C3-C4-F5 59°; C1-C2-C7-O8 102°; C2-C7-C9-C10 176°; C12-C13-C14-O15 -1°,1.03
4,C1-C2-C3-C4 176°; C2-C3-C4-F5 -175°; C1-C2-C7-O8 104°; C2-C7-C9-C10 176°; C12-C13-C14-O15 -171°,1.31
5,C1-C2-C3-C4 74°; C2-C3-C4-F5 -68°; C1-C2-C7-O8 19°; C2-C7-C9-C10 174°; C12-C13-C14-O15 -12°,1.78

**C[C@H](CC(F)F)[C@H]1CNCC[C@H]1N(C)C**

conformer,shape,ΔE (kcal/mol)
1,C1-C2-C3-C4 63°; C2-C3-C4-F5 177°; C1-C2-C7-C8 -170°; C11-C12-N13-C14 -178°; C2 on C7 axial; N13 on C12 equatorial,0.00
2,C1-C2-C3-C4 133°; C2-C3-C4-F5 -67°; C1-C2-C7-C8 56°; C11-C12-N13-C14 -171°; C2 on C7 axial; N13 on C12 equatorial,0.61
3,C1-C2-C3-C4 53°; C2-C3-C4-F5 -85°; C1-C2-C7-C8 163°; C11-C12-N13-C14 -170°; C2 on C7 axial; N13 on C12 equatorial,0.84
4,C1-C2-C3-C4 62°; C2-C3-C4-F5 175°; C1-C2-C7-C8 -86°; C11-C12-N13-C14 -159°; C2 on C7 axial; N13 on C12 equatorial,1.05
5,C1-C2-C3-C4 67°; C2-C3-C4-F5 -77°; C1-C2-C7-C8 -55°; C11-C12-N13-C14 -75°; C2 on C7 equatorial; N13 on C12 axial,1.99

**C[C@H](CC(F)F)[C@H]1CNCC[C@@H]1N(C)C**

conformer,shape,ΔE (kcal/mol)
1,C1-C2-C3-C4 167°; C2-C3-C4-F5 -63°; C1-C2-C7-C8 -83°; C11-C12-N13-C14 75°; C2 on C7 equatorial; N13 on C12 equatorial,0.00
2,C1-C2-C3-C4 65°; C2-C3-C4-F5 178°; C1-C2-C7-C8 -81°; C11-C12-N13-C14 74°; C2 on C7 equatorial; N13 on C12 equatorial,0.29
3,C1-C2-C3-C4 169°; C2-C3-C4-F5 92°; C1-C2-C7-C8 73°; C11-C12-N13-C14 68°; C2 on C7 equatorial; N13 on C12 equatorial,1.00
4,C1-C2-C3-C4 70°; C2-C3-C4-F5 51°; C1-C2-C7-C8 -80°; C11-C12-N13-C14 -52°; C2 on C7 equatorial; N13 on C12 equatorial,1.48
5,C1-C2-C3-C4 165°; C2-C3-C4-F5 77°; C1-C2-C7-C8 83°; C11-C12-N13-C14 76°; C2 on C7 equatorial; N13 on C12 equatorial,2.64

**C[C@H](CC(F)F)[C@@H]1CNCC[C@@H]1N(C)C**

conformer,shape,ΔE (kcal/mol)
1,C1-C2-C3-C4 62°; C2-C3-C4-F5 177°; C1-C2-C7-C8 -71°; C11-C12-N13-C14 57°; C2 on C7 axial; N13 on C12 equatorial,0.00
2,C1-C2-C3-C4 127°; C2-C3-C4-F5 179°; C1-C2-C7-C8 -46°; C11-C12-N13-C14 164°; C2 on C7 axial; N13 on C12 equatorial,0.17
3,C1-C2-C3-C4 91°; C2-C3-C4-F5 62°; C1-C2-C7-C8 67°; C11-C12-N13-C14 49°; C2 on C7 axial; N13 on C12 equatorial,0.73
4,C1-C2-C3-C4 179°; C2-C3-C4-F5 -55°; C1-C2-C7-C8 67°; C11-C12-N13-C14 173°; C2 on C7 axial; N13 on C12 equatorial,2.16
5,C1-C2-C3-C4 174°; C2-C3-C4-F5 -158°; C1-C2-C7-C8 56°; C11-C12-N13-C14 -36°; C2 on C7 axial; N13 on C12 equatorial,2.34

**C[C@H](CC(F)F)c1ncc(Cl)nn1**

conformer,shape,ΔE (kcal/mol)
1,C1-C2-C3-C4 174°; C2-C3-C4-F5 -173°; C1-C2-C7-N8 61°,0.00
2,C1-C2-C3-C4 170°; C2-C3-C4-F5 59°; C1-C2-C7-N8 71°,0.29
3,C1-C2-C3-C4 169°; C2-C3-C4-F5 -177°; C1-C2-C7-N8 -117°,0.64
4,C1-C2-C3-C4 63°; C2-C3-C4-F5 176°; C1-C2-C7-N8 64°,0.79
5,C1-C2-C3-C4 -61°; C2-C3-C4-F5 -64°; C1-C2-C7-N8 -173°,1.33

**C[C@H](C[C@H](F)Oc1cc(C(F)(F)F)cnn1)[C@@H]1CCNC1**

conformer,shape,ΔE (kcal/mol)
1,C1-C2-C3-C4 55°; C2-C3-C4-F5 179°; C3-C4-O6-C7 -162°; C4-O6-C7-C8 -173°; C8-C9-C10-F11 122°,0.00
2,C1-C2-C3-C4 -61°; C2-C3-C4-F5 -71°; C3-C4-O6-C7 -165°; C4-O6-C7-C8 -176°; C8-C9-C10-F11 -8°,1.23
3,C1-C2-C3-C4 -73°; C2-C3-C4-F5 -172°; C3-C4-O6-C7 -160°; C4-O6-C7-C8 -177°; C8-C9-C10-F11 8°,1.44
4,C1-C2-C3-C4 -74°; C2-C3-C4-F5 -171°; C3-C4-O6-C7 -162°; C4-O6-C7-C8 -174°; C8-C9-C10-F11 -3°,1.49
5,C1-C2-C3-C4 -61°; C2-C3-C4-F5 -73°; C3-C4-O6-C7 -90°; C4-O6-C7-C8 -173°; C8-C9-C10-F11 -5°,1.83